## Bonds broken and formed, calculated (isolated molecules, 298.15 K, bond dissociation enthalpies in kcal/mol, ±0.6 kcal/mol)

Fc1cccc2cc(-c3ccccc3)[nH]c12 + chlorine (ClCl) -> Fc1cccc2cc(Cl)[nH]c12 + chlorobenzene (Clc1ccccc1): ΔH -14.2 kcal/mol
  broken: C-C in Fc1cccc2cc(-c3ccccc3)[nH]c12 126.4, Cl-Cl in chlorine (ClCl) 57.8
  formed: C-Cl in Fc1cccc2cc(Cl)[nH]c12 101.5, C-Cl in chlorobenzene (Clc1ccccc1) 96.9

Fc1cccc2cc(C3CC3)[nH]c12 + hydrogen ([H][H]) -> hydrogen fluoride (F) + c1ccc2[nH]c(C3CC3)cc2c1: ΔH -19.0 kcal/mol
  broken: F-C in Fc1cccc2cc(C3CC3)[nH]c12 126.1, H-H in hydrogen ([H][H]) 104.1
  formed: F-H in hydrogen fluoride (F) 136.3, C-H in c1ccc2[nH]c(C3CC3)cc2c1 112.9